Reaction thermochemistry (calculated, isolated molecules, 298.15 K, machine-learned potential, ±3 kJ/mol)

reaction,ΔH (kJ/mol)
COC(=O)CNCS(C)(=O)=O + ClCl -> CS(=O)(=O)CNCC(=O)OCCl + Cl,-110
COC(=O)CNCS(C)(=O)=O + C -> CNCS(C)(=O)=O + COC(C)=O,21
C=CC(CO)OC(C)=O + Cl -> CC(=O)OC(CO)CCCl,-69
C=CC(CO)OC(C)=O + O -> C=CC(O)CO + CC(=O)O,8
CC(=O)c1cc2ccc(N)cc2o1 + CO -> COC(C)(O)c1cc2ccc(N)cc2o1,-26
CC(=O)c1cc2ccc(N)cc2o1 + O[N+](=O)[O-] -> CC(=O)c1cc2cc([N+](=O)[O-])c(N)cc2o1 + O,-128